Conformers (computed, gas phase, atoms numbered as in the SMILES, hydrogens last, ±0.4 kJ/mol)

**CC(C)[C@@H]1S[C@@H](NS(=O)(=O)c2cnno2)[C@H]2CCCN[C@H]21**

conformer	shape	energy above the lowest (kJ/mol)
1	C1-C2-C4-S5 -54°; S5-C6-N7-S8 -69°; C6-N7-S8-O9 -39°; N7-S8-C11-C12 -127°; hydrogen bond N7-H···N20 2.14 Å	0.0
2	C1-C2-C4-S5 -62°; S5-C6-N7-S8 -104°; C6-N7-S8-O9 -44°; N7-S8-C11-C12 110°; C6 on C16 equatorial; C4 on C21 axial	7.1
3	C1-C2-C4-S5 177°; S5-C6-N7-S8 -91°; C6-N7-S8-O9 179°; N7-S8-C11-C12 -113°; C6 on C16 equatorial; C4 on C21 axial	7.7
4	C1-C2-C4-S5 178°; S5-C6-N7-S8 -110°; C6-N7-S8-O9 -42°; N7-S8-C11-C12 113°; C6 on C16 equatorial; C4 on C21 axial	11.6

**CC(C)[C@@H]1S[C@H](NS(=O)(=O)c2cnno2)[C@@H]2CCCN[C@H]21**

conformer	shape	energy above the lowest (kJ/mol)
1	C1-C2-C4-S5 65°; S5-C6-N7-S8 83°; C6-N7-S8-O9 179°; N7-S8-C11-C12 111°; C6 on C16 equatorial; C4 on C21 equatorial	0.0
2	C1-C2-C4-S5 -62°; S5-C6-N7-S8 123°; C6-N7-S8-O9 177°; N7-S8-C11-C12 -116°; C6 on C16 equatorial; C4 on C21 equatorial	1.4
3	C1-C2-C4-S5 61°; S5-C6-N7-S8 127°; C6-N7-S8-O9 180°; N7-S8-C11-C12 118°; C6 on C16 equatorial; C4 on C21 equatorial	1.9
4	C1-C2-C4-S5 -60°; S5-C6-N7-S8 80°; C6-N7-S8-O9 178°; N7-S8-C11-C12 113°; C6 on C16 equatorial; C4 on C21 equatorial	2.3
5	C1-C2-C4-S5 64°; S5-C6-N7-S8 107°; C6-N7-S8-O9 -15°; N7-S8-C11-C12 113°; C6 on C16 equatorial; C4 on C21 equatorial	6.9

**CC(C)[C@@H]1c2nccc(N)c2[C@@H]1O[C@@H]1CN[C@H]2CCS[C@H]2C1**

conformer	shape	energy above the lowest (kJ/mol)
1	C1-C2-C4-C5 -87°; C8-C9-N10-H33 -159°; C11-C12-O13-C14 60°; C12-O13-C14-C15 -172°; O13 on C14 equatorial; C18 on C17 equatorial; S20 on C21 axial	0.0
2	C1-C2-C4-C5 173°; C8-C9-N10-H33 22°; C11-C12-O13-C14 56°; C12-O13-C14-C15 -105°; O13 on C14 equatorial; C18 on C17 equatorial; S20 on C21 axial	1.6
3	C1-C2-C4-C5 -85°; C8-C9-N10-H33 -21°; C11-C12-O13-C14 177°; C12-O13-C14-C15 -90°; O13 on C14 equatorial; C18 on C17 equatorial; S20 on C21 axial	2.8
4	C1-C2-C4-C5 175°; C8-C9-N10-H33 -22°; C11-C12-O13-C14 145°; C12-O13-C14-C15 -81°; O13 on C14 equatorial; C18 on C17 equatorial; S20 on C21 axial	3.7